Bond lengths and angles, calculated (gas phase, atoms numbered as in the SMILES, hydrogens last):

CN(C)c1ccccc1NN

| bond | length (Å) |
| --- | --- |
| C1-N2 | 1.462 |
| N2-C3 | 1.451 |
| N2-C4 | 1.423 |
| C4:C5 | 1.389 |
| C5:C6 | 1.395 |
| C6:C7 | 1.385 |
| C7:C8 | 1.394 |
| C8:C9 | 1.391 |
| C9-N10 | 1.397 |
| N10-N11 | 1.412 |
| C9:C4 | 1.413 |
| C1-H12 | 1.089 |
| C1-H13 | 1.098 |
| C1-H14 | 1.087 |
| C3-H15 | 1.088 |
| C3-H16 | 1.098 |
| C3-H17 | 1.089 |
| C5-H18 | 1.080 |
| C6-H19 | 1.080 |
| C7-H20 | 1.081 |
| C8-H21 | 1.080 |
| N10-H22 | 1.010 |
| N11-H23 | 1.011 |
| N11-H24 | 1.016 |

| angle | value (degrees) |
| --- | --- |
| C1-N2-C3 | 110.5 |
| C1-N2-C4 | 112.4 |
| C3-N2-C4 | 115.1 |
| N2-C4-C5 | 123.7 |
| N2-C4-C9 | 117.1 |
| C5-C4-C9 | 119.2 |
| C4-C5-C6 | 121.1 |
| C5-C6-C7 | 119.5 |
| C6-C7-C8 | 120.2 |
| C7-C8-C9 | 120.6 |
| C8-C9-N10 | 122.6 |
| C8-C9-C4 | 119.4 |
| N10-C9-C4 | 118.0 |
| C9-N10-N11 | 118.9 |

C1=CCN(Oc2ccccc2)C=C1

| bond | length (Å) |
| --- | --- |
| C1=C2 | 1.340 |
| C2-C3 | 1.506 |
| C3-N4 | 1.458 |
| N4-O5 | 1.419 |
| O5-C6 | 1.378 |
| C6:C7 | 1.392 |
| C7:C8 | 1.387 |
| C8:C9 | 1.393 |
| C9:C10 | 1.388 |
| C10:C11 | 1.394 |
| N4-C12 | 1.399 |
| C12=C13 | 1.344 |
| C13-C1 | 1.456 |
| C11:C6 | 1.388 |
| C1-H14 | 1.081 |
| C2-H15 | 1.080 |
| C3-H16 | 1.101 |
| C3-H17 | 1.088 |
| C7-H18 | 1.081 |
| C8-H19 | 1.081 |
| C9-H20 | 1.080 |
| C10-H21 | 1.081 |
| C11-H22 | 1.078 |
| C12-H23 | 1.078 |
| C13-H24 | 1.078 |

| angle | value (degrees) |
| --- | --- |
| C2-C1-C13 | 119.6 |
| C1-C2-C3 | 119.6 |
| C2-C3-N4 | 108.3 |
| C3-N4-O5 | 108.5 |
| C3-N4-C12 | 114.9 |
| O5-N4-C12 | 109.2 |
| N4-O5-C6 | 112.8 |
| O5-C6-C7 | 114.6 |
| O5-C6-C11 | 124.3 |
| C7-C6-C11 | 121.1 |
| C6-C7-C8 | 119.4 |
| C7-C8-C9 | 120.5 |
| C8-C9-C10 | 119.3 |
| C9-C10-C11 | 121.0 |

C=C[C@H](N/C=C\Br)c1ccc(Cl)cc1

| bond | length (Å) |
| --- | --- |
| C1=C2 | 1.331 |
| C2-C3 | 1.507 |
| C3-N4 | 1.457 |
| N4-C5 | 1.378 |
| C5=C6 | 1.336 |
| C6-Br7 | 1.886 |
| C3-C8 | 1.516 |
| C8:C9 | 1.392 |
| C9:C10 | 1.391 |
| C10:C11 | 1.387 |
| C11-Cl12 | 1.731 |
| C11:C13 | 1.389 |
| C13:C14 | 1.389 |
| C14:C8 | 1.394 |
| C1-H15 | 1.081 |
| C1-H16 | 1.080 |
| C2-H17 | 1.084 |
| C3-H18 | 1.096 |
| N4-H19 | 1.011 |
| C5-H20 | 1.083 |
| C6-H21 | 1.074 |
| C9-H22 | 1.082 |
| C10-H23 | 1.080 |
| C13-H24 | 1.080 |
| C14-H25 | 1.083 |

| angle | value (degrees) |
| --- | --- |
| C1-C2-C3 | 125.5 |
| C2-C3-N4 | 107.4 |
| C2-C3-C8 | 113.3 |
| N4-C3-C8 | 114.4 |
| C3-N4-C5 | 118.1 |
| N4-C5-C6 | 126.5 |
| C5-C6-Br7 | 121.1 |
| C3-C8-C9 | 121.7 |
| C3-C8-C14 | 119.5 |
| C9-C8-C14 | 118.8 |
| C8-C9-C10 | 120.8 |
| C9-C10-C11 | 119.3 |
| C10-C11-Cl12 | 119.5 |
| C10-C11-C13 | 121.0 |